Enthalpies of isomers of C6H10N2O2, computed (isolated molecules, 298.15 K, ±0.8 kJ/mol):

| isomer | relative enthalpy (kJ/mol) |
| --- | --- |
| O=[N+]([O-])C/N=C/CC1CC1 | 0 |
| O=[N+]([O-])C/N=C\CC1CC1 | 12 |